Relaxed molecules, computed positions (Å). Atoms in the order of the SMILES, hydrogens last

## NCC(O)(O)CCO

atom  x (Å)   y (Å)   z (Å)
N1    0.829   0.374   2.570
C2    1.148   -0.285  1.306
C3    0.054   0.075   0.311
O4    -1.119  -0.509  0.832
O5    -0.065  1.473   0.236
C6    0.354   -0.430  -1.093
C7    -0.623  0.084   -2.128
O8    -1.927  -0.414  -1.807
H9    1.599   0.310   3.218
H10   0.027   -0.076  2.993
H11   2.095   0.108   0.940
H12   1.217   -1.375  1.374
H13   -1.786  -0.457  0.137
H14   0.022   1.773   1.152
H15   0.345   -1.520  -1.081
H16   1.353   -0.097  -1.379
H17   -0.624  1.174   -2.119
H18   -0.327  -0.265  -3.120
H19   -2.570  0.056   -2.339

## COC(=O)CSCCF

atom  x (Å)   y (Å)   z (Å)
C1    -0.760  -3.078  1.302
O2    0.323   -2.270  0.826
C3    -0.045  -1.270  0.016
O4    -1.185  -1.071  -0.328
C5    1.123   -0.409  -0.369
S6    1.193   1.039   0.719
C7    -0.191  2.008   0.075
C8    0.168   2.867   -1.112
F9    0.500   2.071   -2.200
H10   -1.293  -3.524  0.468
H11   -1.449  -2.473  1.883
H12   -0.302  -3.841  1.921
H13   1.026   -0.085  -1.401
H14   2.059   -0.940  -0.222
H15   -0.505  2.658   0.892
H16   -1.015  1.337   -0.161
H17   -0.679  3.485   -1.410
H18   1.030   3.498   -0.896

## C=CC(=O)Cc1ccc(C#N)cc1

atom  x (Å)   y (Å)   z (Å)
C1    2.469   -0.333  -1.727
C2    1.774   -1.464  -1.872
C3    0.296   -1.545  -1.872
O4    -0.251  -2.630  -1.936
C5    -0.530  -0.277  -1.747
C6    -0.652  0.150   -0.304
C7    -1.098  -0.759  0.659
C8    -1.223  -0.378  1.985
C9    -0.903  0.926   2.365
C10   -1.032  1.328   3.736
N11   -1.139  1.652   4.843
C12   -0.456  1.842   1.413
C13   -0.332  1.448   0.088
H14   3.549   -0.342  -1.717
H15   1.986   0.624   -1.599
H16   2.271   -2.419  -1.982
H17   -1.514  -0.512  -2.150
H18   -0.100  0.531   -2.338
H19   -1.344  -1.770  0.363
H20   -1.569  -1.083  2.728
H21   -0.212  2.851   1.713
H22   0.009   2.162   -0.649

## C=CO[C@@H](/C=C\Br)OC(C)=O

atom  x (Å)   y (Å)   z (Å)
C1    -1.174  -1.746  2.726
C2    -0.572  -0.825  1.985
O3    0.407   -1.174  1.088
C4    0.795   -0.166  0.208
C5    2.079   -0.598  -0.418
C6    2.908   0.215   -1.060
Br7   2.567   2.051   -1.290
O8    -0.175  -0.024  -0.838
C9    -1.018  1.036   -0.760
C10   -1.893  1.090   -1.973
O11   -1.040  1.812   0.158
H12   -1.917  -1.441  3.445
H13   -0.930  -2.792  2.630
H14   -0.795  0.233   2.040
H15   0.880   0.794   0.717
H16   2.331   -1.647  -0.334
H17   3.833   -0.107  -1.511
H18   -2.418  0.146   -2.090
H19   -1.272  1.237   -2.854
H20   -2.599  1.907   -1.872

## C=C/C=C(\CO)C(=O)CC#N

atom  x (Å)   y (Å)   z (Å)
C1    1.124   2.430   1.832
C2    0.781   1.144   1.676
C3    0.139   0.674   0.464
C4    -0.240  -0.592  0.190
C5    -0.086  -1.766  1.122
O6    0.795   -2.746  0.607
C7    -0.856  -0.931  -1.106
O8    -1.160  -2.080  -1.370
C9    -1.161  0.156   -2.143
C10   0.040   0.778   -2.692
N11   0.993   1.276   -3.117
H12   0.926   3.157   1.056
H13   1.614   2.777   2.728
H14   1.000   0.435   2.461
H15   -0.020  1.444   -0.282
H16   0.327   -1.451  2.074
H17   -1.073  -2.196  1.311
H18   0.362   -3.118  -0.166
H19   -1.785  0.932   -1.700
H20   -1.716  -0.324  -2.945

## O=C(Cc1ccc(F)cc1)Cc1cccs1

atom  x (Å)   y (Å)   z (Å)
O1    1.361   3.003   -0.464
C2    1.535   1.813   -0.327
C3    1.338   1.141   1.019
C4    -0.110  0.746   1.206
C5    -0.466  -0.585  1.409
C6    -1.799  -0.954  1.556
C7    -2.764  0.031   1.495
F8    -4.056  -0.316  1.634
C9    -2.450  1.363   1.298
C10   -1.113  1.714   1.154
C11   1.956   0.943   -1.504
C12   1.176   -0.328  -1.629
C13   1.570   -1.595  -1.298
C14   0.549   -2.566  -1.490
C15   -0.605  -2.012  -1.965
S16   -0.453  -0.322  -2.181
H17   1.969   0.255   1.100
H18   1.635   1.859   1.782
H19   0.301   -1.347  1.435
H20   -2.089  -1.983  1.710
H21   -3.236  2.101   1.259
H22   -0.845  2.749   0.987
H23   3.006   0.683   -1.352
H24   1.889   1.556   -2.401
H25   2.563   -1.822  -0.935
H26   0.667   -3.620  -1.296
H27   -1.531  -2.506  -2.207

## C[C@@H](OS(C)(=O)=O)[S@](C)=O

atom  x (Å)   y (Å)   z (Å)
C1    -0.544  0.363   2.230
C2    -0.318  0.597   0.756
O3    0.669   -0.311  0.269
S4    2.026   0.254   -0.373
C5    1.660   0.267   -2.088
O6    2.991   -0.749  -0.106
O7    2.205   1.593   0.083
S8    -1.840  0.416   -0.239
C9    -2.067  -1.349  -0.020
O10   -1.425  0.613   -1.651
H11   0.346   0.666   2.778
H12   -0.730  -0.689  2.430
H13   -1.388  0.953   2.583
H14   -0.001  1.621   0.557
H15   2.542   0.669   -2.580
H16   0.782   0.884   -2.256
H17   1.474   -0.755  -2.402
H18   -2.336  -1.560  1.013
H19   -2.889  -1.620  -0.678
H20   -1.156  -1.864  -0.310

## CCc1ccc(S)s1

atom  x (Å)   y (Å)   z (Å)
C1    0.629   1.473   -1.949
C2    0.432   -0.026  -1.735
C3    0.073   -0.375  -0.324
C4    -1.115  -0.869  0.142
C5    -1.135  -1.053  1.552
C6    0.043   -0.693  2.145
S7    0.460   -0.845  3.841
S8    1.184   -0.148  0.972
H9    -0.271  2.020   -1.673
H10   1.449   1.849   -1.339
H11   0.857   1.685   -2.992
H12   1.335   -0.561  -2.031
H13   -0.373  -0.389  -2.375
H14   -1.949  -1.090  -0.509
H15   -1.977  -1.430  2.112
H16   0.357   0.452   4.161